## Conformers, computed (gas phase, atoms numbered as in the SMILES, hydrogens last, ±0.4 kJ/mol)

### COC[C@](N)(O)C(=O)OC

conformer,shape,relative energy (kJ/mol)
1,C1-O2-C3-C4 178°; O2-C3-C4-N5 67°; C3-C4-N5-H16 -54°; C3-C4-O6-H18 42°; C3-C4-C7-O8 4°; hydrogen bond O6-H···O2 2.19 Å,0.00
2,C1-O2-C3-C4 -175°; O2-C3-C4-N5 -62°; C3-C4-N5-H16 35°; C3-C4-O6-H18 100°; C3-C4-C7-O8 -138°,0.24
3,C1-O2-C3-C4 174°; O2-C3-C4-N5 165°; C3-C4-N5-H16 176°; C3-C4-O6-H18 -34°; C3-C4-C7-O8 -1°; hydrogen bond O6-H···O2 2.03 Å,3.49
4,C1-O2-C3-C4 175°; O2-C3-C4-N5 -61°; C3-C4-N5-H16 56°; C3-C4-O6-H18 -92°; C3-C4-C7-O8 86°; hydrogen bond O6-H···O8 2.10 Å,7.14

### CC(=O)NC/C(O)=C/CN

conformer,shape,relative energy (kJ/mol)
1,C1-C2-N4-C5 -172°; C2-N4-C5-C6 97°; N4-C5-C6-O7 60°; C5-C6-O7-H17 -168°; C6-C8-C9-N10 -36°; hydrogen bond O7-H···N10 1.84 Å,0.00
2,C1-C2-N4-C5 171°; C2-N4-C5-C6 -95°; N4-C5-C6-O7 -61°; C5-C6-O7-H17 167°; C6-C8-C9-N10 37°; hydrogen bond O7-H···N10 1.85 Å,0.04
3,C1-C2-N4-C5 -171°; C2-N4-C5-C6 99°; N4-C5-C6-O7 61°; C5-C6-O7-H17 171°; C6-C8-C9-N10 32°; hydrogen bond O7-H···N10 1.84 Å,0.97
4,C1-C2-N4-C5 -180°; C2-N4-C5-C6 -144°; N4-C5-C6-O7 -53°; C5-C6-O7-H17 -169°; C6-C8-C9-N10 -33°; hydrogen bond O7-H···N10 1.83 Å,1.21
5,C1-C2-N4-C5 178°; C2-N4-C5-C6 77°; N4-C5-C6-O7 -64°; C5-C6-O7-H17 3°; C6-C8-C9-N10 -128°; hydrogen bond O7-H···O3 1.83 Å,7.05